Isomers, computed (gas phase, 298.15 K, ±0.01 eV)

C6H10N2O2S:

| isomer | ΔH relative to the lowest isomer listed (eV) |
| --- | --- |
| C/N=C(/CC#N)CS(C)(=O)=O | 0.010 |
| C/N=C(\CC#N)CS(C)(=O)=O | 0.000 |

C10H14O3S:

| isomer | ΔH relative to the lowest isomer listed (eV) |
| --- | --- |
| CSC[C@@H](O)[C@H](O)Oc1ccccc1 | 0.020 |
| CSC[C@@H](O)[C@@H](O)Oc1ccccc1 | 0.000 |